**Calculated bond lengths and angles of C[Si](C)(C)c1ccc(C2CC2)[nH]1 (isolated molecules, atoms numbered as in the SMILES, hydrogens last)**

bond: length (Å)
C1-Si2: 1.870
Si2-C3: 1.870
Si2-C4: 1.864
Si2-C5: 1.854
C5:C6: 1.384
C6:C7: 1.419
C7:C8: 1.377
C8-C9: 1.474
C9-C10: 1.500
C10-C11: 1.501
C8:N12: 1.369
N12:C5: 1.382
C11-C9: 1.511

angle: value (degrees)
C1-Si2-C3: 108.6
C1-Si2-C4: 110.7
C1-Si2-C5: 109.4
C3-Si2-C4: 110.2
C3-Si2-C5: 110.2
C4-Si2-C5: 107.7
Si2-C5-C6: 129.7
Si2-C5-N12: 124.7
C6-C5-N12: 105.6
C5-C6-C7: 108.6
C6-C7-C8: 107.4
C7-C8-C9: 131.6
C7-C8-N12: 107.1
C9-C8-N12: 121.3